**Calculated bond dissociation enthalpies of C=C(C)C (isolated molecules, 298.15 K, ±1.6 kJ/mol)**

bond  radicals formed    bond dissociation enthalpy (kJ/mol)
C-C   C=[C]C + [CH3]     415
C-H   [CH]=C(C)C + [H]   469
C-H   [CH2]C(=C)C + [H]  372